Geometry, calculated (isolated molecules, Å, at the energy minimum):

CC#C/C(CP(C)C)=N\C, C8H14NP

Rotational constants (GHz): 1.406, 0.668, 0.512

24
CC#C/C(CP(C)C)=N\C
C 1.3348 2.6538 0.7931
H -2.1079 1.3363 3.9958
N 1.4604 1.3874 0.1009
H 1.7760 -0.8986 -0.8444
C -2.0570 0.3789 3.4816
C -1.0546 0.4093 2.4239
P -0.6015 -1.1736 -1.3957
H -0.2235 1.0327 -2.3304
H 0.8609 -0.1458 -3.0854
H -0.0514 -3.5393 -1.4555
H 0.8593 -1.7292 0.4414
H -1.8175 -0.3915 4.2122
H -0.6641 -2.9840 -3.0112
C 0.8491 -0.9011 -0.2700
H -3.0380 0.1589 3.0646
C -0.1532 0.0174 -2.7177
C -0.2312 0.4369 1.5394
C -0.0096 -2.7263 -2.1794
H 1.0124 -2.6302 -2.5491
H -0.8569 -0.0830 -3.5435
C 0.7360 0.4001 0.4683
H 0.5935 2.6522 1.5947
H 1.0749 3.4204 0.0639
H 2.3090 2.9184 1.2026

NCc1cc(O)cc(C(F)(F)F)c1, C8H8F3NO

Rotational constants (GHz): 1.176, 0.510, 0.384

21
NCc1cc(O)cc(C(F)(F)F)c1
N 2.4934 -1.2419 1.6180
H 0.6171 -2.2913 1.5286
H 2.8868 -1.7755 2.3806
H 2.8239 -1.6652 0.7606
C -2.6483 -0.2112 -1.5443
C -1.3739 0.1813 -0.8571
H 0.7333 -0.9605 2.6673
H 1.9781 1.0875 0.7955
C 0.4168 -0.3675 0.6504
H -1.2774 -1.6364 0.2819
O 1.0035 2.8996 -0.9205
H -1.2199 2.0730 -1.8825
C -0.7712 1.3869 -1.1806
H 1.8265 3.0052 -0.4383
F -3.3606 0.8506 -1.9327
C 0.4400 1.7088 -0.5781
C 1.0318 0.8409 0.3309
F -2.4098 -0.9426 -2.6438
F -3.4343 -0.9514 -0.7540
C -0.7905 -0.7006 0.0472
C 1.0350 -1.2896 1.6710

CC(=O)[C@H]1CCC[C@H]1c1ccccc1, C13H16O

Rotational constants (GHz): 1.214, 0.526, 0.462

30
CC(=O)[C@H]1CCC[C@H]1c1ccccc1
H 1.2094 -0.5169 -3.6821
C -0.9868 -0.0408 0.4245
H -0.5243 -2.6887 0.3931
H 1.5330 -2.9492 -3.3530
H 3.2161 0.6634 0.1532
H -0.3129 2.6862 1.9895
C -0.3207 -0.8364 -0.6668
C -1.8662 1.1331 0.0009
C 0.1707 -0.2401 -1.8296
C -0.1399 -2.2109 -0.4999
H -1.2998 1.8204 -0.6287
C -0.8499 1.7471 2.1054
C 0.5239 -2.9710 -1.4560
H -1.6167 -0.7316 0.9929
H 0.0505 0.8230 -1.9836
H 0.6525 -4.0337 -1.3049
C -0.0191 0.6105 1.4677
C 0.8341 -0.9976 -2.7894
H -2.7493 0.8080 -0.5478
C 1.2231 1.1335 0.7653
H 2.8036 0.1793 1.8171
C 1.0166 -2.3636 -2.6057
C -2.1817 1.8014 1.3346
C 2.4405 0.2496 0.7900
O 1.2247 2.2081 0.2011
H -2.9466 1.2244 1.8576
H -2.5535 2.8181 1.2249
H 0.2899 -0.1413 2.1948
H 2.1811 -0.7586 0.4658
H -1.0021 1.5744 3.1693

CC(=O)[C@H]1CCC[C@@H]1c1ccccc1, C13H16O

Rotational constants (GHz): 1.182, 0.475, 0.397

30
CC(=O)[C@H]1CCC[C@@H]1c1ccccc1
H 0.0088 2.6211 0.5550
O 3.3458 -0.6881 -0.3597
C 2.0522 0.5529 -1.9266
C 1.2634 -2.3529 0.5625
H 0.3188 -1.2851 -1.1015
H 2.2526 -2.7547 0.3569
H 2.9681 1.1093 -2.0993
H 1.2265 1.2281 -1.7000
C 1.0879 -1.9226 2.0188
C 0.9909 -1.0867 -0.2652
H -1.8795 3.9017 -0.3839
H -0.9979 -1.4464 1.7489
H 0.8847 -2.7569 2.6883
C -0.0572 -0.9225 1.9358
C 2.2486 -0.4424 -0.8127
H 1.0631 0.6520 1.0351
H 0.5229 -3.1147 0.3143
C -1.9041 2.8210 -0.3982
H 1.9940 -1.4222 2.3654
C -1.9464 0.0463 -0.4262
C -0.8389 2.0974 0.1312
H -1.9732 -1.0363 -0.4422
C -2.9940 2.1552 -0.9431
H -3.8573 0.2369 -1.3757
C -0.8433 0.7038 0.1247
H 1.7789 0.0109 -2.8337
C 0.3056 -0.0685 0.7121
C -3.0118 0.7630 -0.9545
H -0.1866 -0.3124 2.8291
H -3.8227 2.7128 -1.3555

CS(=O)(=O)[C@H]1CCC=C[C@@H]1C1CCC1, C11H18O2S

Rotational constants (GHz): 0.937, 0.474, 0.386

32
CS(=O)(=O)[C@H]1CCC=C[C@@H]1C1CCC1
C 2.7771 0.0323 0.9756
H 1.3220 -2.0022 -0.6130
H -1.5331 -0.4179 1.8198
S -1.7024 1.0758 -1.5619
H -2.0312 -1.0958 -2.4647
O -3.1164 1.2552 -1.3826
H -2.9288 0.0822 0.8735
C 0.3796 -1.5451 -0.3334
C 0.3967 -0.0532 -0.1516
H -2.7313 -1.8319 -0.5847
C -1.0140 0.5261 0.0026
C -1.9437 -0.3749 0.8085
C 3.0294 1.3863 1.6740
H 0.8683 0.4057 -1.0285
H 1.0217 2.4084 1.9386
H 3.0894 1.2683 2.7544
C 1.2626 0.3349 1.0417
H -0.9421 1.5005 0.4959
H -2.4649 -2.4475 1.0179
H -1.8636 0.2058 -3.6755
H -0.6031 -3.3878 -0.3138
H 3.1260 0.0529 -0.0583
O -0.8895 2.1802 -1.9925
H -0.4131 -0.4330 -2.8563
C -1.4705 -0.2130 -2.7513
C -0.6931 -2.3202 -0.1542
H 1.6346 2.3440 0.2749
C 1.6154 1.8279 1.2357
C -2.0348 -1.7928 0.2584
H 0.8394 -0.0808 1.9594
H 3.1408 -0.8725 1.4572
H 3.8726 1.9819 1.3343

C(=C/[C@H]1CO1)/c1cccc([C@H]2CO2)c1, C12H12O2

Rotational constants (GHz): 1.063, 0.424, 0.320

26
C(=C/[C@H]1CO1)/c1cccc([C@H]2CO2)c1
C 1.1969 -2.0879 -0.3389
H 0.0129 0.9940 0.4152
H 1.4859 -2.8405 -2.3237
C -0.0855 -0.6306 2.7849
C 0.2888 0.2364 -1.5695
C -1.3296 0.0651 2.4016
H -1.9536 0.5399 4.4565
C 0.8000 -1.1398 1.9169
C 0.3134 0.1421 -0.1816
H -1.7598 -0.2142 1.4474
C 1.1586 -2.0024 -1.7248
H 0.1007 -0.7448 3.8457
C 0.7014 -0.8456 -2.3442
O -0.5385 1.4441 -3.5746
H 1.5564 -2.9899 0.1386
H -0.7869 2.1341 -1.5889
C -0.1504 1.5053 -2.2014
H 1.5714 1.6866 -3.5555
H 0.6554 -0.7735 -3.4219
C -2.2216 0.6320 3.4110
H -3.2780 0.7279 3.1969
H 1.6388 -1.6971 2.3180
C 0.6498 2.1607 -3.2408
H 0.5891 3.2340 -3.3665
O -1.3705 1.4878 2.6482
C 0.7549 -1.0238 0.4516